Conformers, computed (gas phase, atoms numbered as in the SMILES, hydrogens last, machine-learned potential, ±0.4 kJ/mol)

CC(C)(C)C/C=C/CC(C)(C)C:

{"conformer": "1", "shape": "C1-C2-C5-C6 66°; C2-C5-C6-C7 -108°; C6-C7-C8-C9 -107°; C7-C8-C9-C10 -54°", "energy_above_the_lowest_kj_per_mol": 0.0}
{"conformer": "2", "shape": "C1-C2-C5-C6 -61°; C2-C5-C6-C7 118°; C6-C7-C8-C9 117°; C7-C8-C9-C10 179°", "energy_above_the_lowest_kj_per_mol": 0.1}
{"conformer": "3", "shape": "C1-C2-C5-C6 60°; C2-C5-C6-C7 114°; C6-C7-C8-C9 -114°; C7-C8-C9-C10 -60°", "energy_above_the_lowest_kj_per_mol": 1.1}
{"conformer": "4", "shape": "C1-C2-C5-C6 -179°; C2-C5-C6-C7 -114°; C6-C7-C8-C9 -4°; C7-C8-C9-C10 -177°", "energy_above_the_lowest_kj_per_mol": 15.8}

CC(C)(C)C/C=C\CC(C)(C)C:

{"conformer": "1", "shape": "C1-C2-C5-C6 -176°; C2-C5-C6-C7 -106°; C6-C7-C8-C9 -108°; C7-C8-C9-C10 -176°", "energy_above_the_lowest_kj_per_mol": 0.0}
{"conformer": "2", "shape": "C1-C2-C5-C6 -178°; C2-C5-C6-C7 -107°; C6-C7-C8-C9 -107°; C7-C8-C9-C10 62°", "energy_above_the_lowest_kj_per_mol": 0.2}
{"conformer": "3", "shape": "C1-C2-C5-C6 -57°; C2-C5-C6-C7 137°; C6-C7-C8-C9 -112°; C7-C8-C9-C10 -57°", "energy_above_the_lowest_kj_per_mol": 2.6}

O=[N+]([O-])[C@]12CCCN[C@]1(CO)C[C@H](CN[C@@H]1CO[C@@H]3CCC[C@H]13)C2:

{"conformer": "1", "shape": "O1-N2-C4-C5 -69°; N8-C9-C10-O11 -50°; C9-C10-O11-H34 33°; C12-C13-C14-N15 -177°; C13-C14-N15-C16 -50°; N2 on C4 axial; C24 on C4 equatorial; C10 on C9 axial; C12 on C9 equatorial; hydrogen bond N8-H···O3 2.17 Å; hydrogen bond O11-H···N8 2.04 Å", "energy_above_the_lowest_kj_per_mol": 0.0}
{"conformer": "2", "shape": "O1-N2-C4-C5 110°; N8-C9-C10-O11 -50°; C9-C10-O11-H34 33°; C12-C13-C14-N15 173°; C13-C14-N15-C16 -73°; N2 on C4 axial; C24 on C4 equatorial; C10 on C9 axial; C12 on C9 equatorial; hydrogen bond N8-H···O1 2.18 Å; hydrogen bond O11-H···N8 2.04 Å", "energy_above_the_lowest_kj_per_mol": 0.4}
{"conformer": "3", "shape": "O1-N2-C4-C5 111°; N8-C9-C10-O11 -51°; C9-C10-O11-H34 34°; C12-C13-C14-N15 162°; C13-C14-N15-C16 66°; N2 on C4 axial; C24 on C4 equatorial; C10 on C9 axial; C12 on C9 equatorial; hydrogen bond N8-H···O1 2.18 Å; hydrogen bond O11-H···N8 2.05 Å", "energy_above_the_lowest_kj_per_mol": 2.1}
{"conformer": "4", "shape": "O1-N2-C4-C5 -68°; N8-C9-C10-O11 -50°; C9-C10-O11-H34 33°; C12-C13-C14-N15 158°; C13-C14-N15-C16 77°; N2 on C4 axial; C24 on C4 equatorial; C10 on C9 axial; C12 on C9 equatorial; hydrogen bond N8-H···O3 2.18 Å; hydrogen bond O11-H···N8 2.04 Å", "energy_above_the_lowest_kj_per_mol": 6.7}
{"conformer": "5", "shape": "O1-N2-C4-C5 -61°; N8-C9-C10-O11 -53°; C9-C10-O11-H34 35°; C12-C13-C14-N15 -66°; C13-C14-N15-C16 -171°; N2 on C4 axial; C24 on C4 equatorial; C10 on C9 axial; C12 on C9 equatorial; hydrogen bond N8-H···O3 2.18 Å; hydrogen bond O11-H···N8 2.08 Å", "energy_above_the_lowest_kj_per_mol": 14.2}

O=[N+]([O-])[C@]12CCCN[C@]1(CO)C[C@@H](CN[C@H]1CO[C@H]3CCC[C@H]13)C2:

{"conformer": "1", "shape": "O1-N2-C4-C5 -62°; N8-C9-C10-O11 -52°; C9-C10-O11-H34 34°; C12-C13-C14-N15 -67°; C13-C14-N15-C16 173°; N2 on C4 axial; C24 on C4 equatorial; C10 on C9 axial; C12 on C9 equatorial; hydrogen bond N8-H···O3 2.18 Å; hydrogen bond O11-H···N8 2.06 Å", "energy_above_the_lowest_kj_per_mol": 0.0}
{"conformer": "2", "shape": "O1-N2-C4-C5 -62°; N8-C9-C10-O11 -50°; C9-C10-O11-H34 33°; C12-C13-C14-N15 67°; C13-C14-N15-C16 -162°; N2 on C4 axial; C24 on C4 equatorial; C10 on C9 axial; C12 on C9 equatorial; hydrogen bond N8-H···O3 2.17 Å; hydrogen bond O11-H···N8 2.04 Å", "energy_above_the_lowest_kj_per_mol": 0.5}
{"conformer": "3", "shape": "O1-N2-C4-C5 -53°; N8-C9-C10-O11 174°; C9-C10-O11-H34 56°; C12-C13-C14-N15 62°; C13-C14-N15-C16 112°; N2 on C4 axial; C24 on C4 equatorial; C10 on C9 axial; C12 on C9 equatorial; hydrogen bond N8-H···O3 2.16 Å; hydrogen bond O11-H···N15 1.88 Å", "energy_above_the_lowest_kj_per_mol": 1.0}
{"conformer": "4", "shape": "O1-N2-C4-C5 129°; N8-C9-C10-O11 171°; C9-C10-O11-H34 59°; C12-C13-C14-N15 49°; C13-C14-N15-C16 150°; N2 on C4 axial; C24 on C4 equatorial; C10 on C9 axial; C12 on C9 equatorial; hydrogen bond N8-H···O1 2.16 Å; hydrogen bond O11-H···N15 1.86 Å", "energy_above_the_lowest_kj_per_mol": 5.7}
{"conformer": "5", "shape": "O1-N2-C4-C5 -63°; N8-C9-C10-O11 -53°; C9-C10-O11-H34 35°; C12-C13-C14-N15 66°; C13-C14-N15-C16 -79°; N2 on C4 axial; C24 on C4 equatorial; C10 on C9 axial; C12 on C9 equatorial; hydrogen bond N8-H···O3 2.18 Å; hydrogen bond O11-H···N8 2.08 Å", "energy_above_the_lowest_kj_per_mol": 10.8}